Reaction enthalpies from bond strengths, computed (isolated molecules, 298.15 K, bond dissociation enthalpies in kJ/mol, from a machine-learned potential, ±3 kJ/mol):

C=CC(OC=CC(C)=O)OC(F)(F)F + O (water) → C=CO (vinyl alcohol) + CC(=O)C=COCOC(F)(F)F; broken C-C in C=CC(OC=CC(C)=O)OC(F)(F)F 428.5, O-H in O (water) 496.4; formed C-O in C=CO (vinyl alcohol) 458.8, C-H in CC(=O)C=COCOC(F)(F)F 422.8; ΔH 924.9 - 881.6 = 43.3 kJ/mol

C=CC(OC=CC(C)=O)c1ccc([N+](=O)[O-])cc1 + ClCl (chlorine) → C=CC(OC=CC(C)=O)c1ccc([N+](=O)[O-])c(Cl)c1 + Cl (hydrogen chloride); broken C-H in C=CC(OC=CC(C)=O)c1ccc([N+](=O)[O-])cc1 484.0, Cl-Cl in ClCl (chlorine) 242.0; formed C-Cl in C=CC(OC=CC(C)=O)c1ccc([N+](=O)[O-])c(Cl)c1 387.2, H-Cl in Cl (hydrogen chloride) 431.1; ΔH 726.0 - 818.3 = -92.3 kJ/mol